Bond lengths and angles of O=C(O)[C@H]1COC(=O)[C@@H]1c1ccccc1, computed (isolated molecules, atoms numbered as in the SMILES, hydrogens last)

bond	length (Å)
O1=C2	1.202
C2-O3	1.346
C2-C4	1.503
C4-C5	1.533
C5-O6	1.430
O6-C7	1.362
C7=O8	1.192
C7-C9	1.523
C9-C10	1.502
C10:C11	1.395
C11:C12	1.390
C12:C13	1.391
C13:C14	1.390
C14:C15	1.391
C9-C4	1.524
C15:C10	1.394

angle	value (degrees)
O1-C2-O3	123.2
O1-C2-C4	125.7
O3-C2-C4	111.1
C2-C4-C5	111.6
C2-C4-C9	114.0
C5-C4-C9	101.8
C4-C5-O6	105.0
C5-O6-C7	110.7
O6-C7-O8	122.1
O6-C7-C9	109.3
O8-C7-C9	128.6
C7-C9-C10	115.5
C7-C9-C4	102.1
C10-C9-C4	115.2